## Computed conformers of O=C(Br)CO (isolated molecules, atoms numbered as in the SMILES, hydrogens last, ±0.1 kcal/mol)

conformer: shape | ΔE (kcal/mol)
1: O1-C2-C4-O5 -3°; C2-C4-O5-H8 5°; hydrogen bond O5-H···O1 2.19 Å | 0.00
2: O1-C2-C4-O5 143°; C2-C4-O5-H8 57° | 1.27
3: O1-C2-C4-O5 0°; C2-C4-O5-H8 178° | 2.93